Bond lengths and angles, computed (gas phase, atoms numbered as in the SMILES, hydrogens last)

**CO[C@@](O)(CN(C)C)c1ccc([N+](=O)[O-])cc1**

bond: length (Å)
- C1-O2: 1.421
- O2-C3: 1.415
- C3-O4: 1.392
- C3-C5: 1.537
- C5-N6: 1.456
- N6-C7: 1.459
- N6-C8: 1.456
- C3-C9: 1.517
- C9:C10: 1.392
- C10:C11: 1.389
- C11:C12: 1.385
- C12-N13: 1.468
- N13=O14: 1.222
- N13-O15: 1.222
- C12:C16: 1.387
- C16:C17: 1.387
- C17:C9: 1.396

angle: value (degrees)
- C1-O2-C3: 113.9
- O2-C3-O4: 111.8
- O2-C3-C5: 106.2
- O2-C3-C9: 110.6
- O4-C3-C5: 108.7
- O4-C3-C9: 109.4
- C5-C3-C9: 110.1
- C3-C5-N6: 110.5
- C5-N6-C7: 112.3
- C5-N6-C8: 111.5
- C7-N6-C8: 110.1
- C3-C9-C10: 121.2
- C3-C9-C17: 119.0
- C10-C9-C17: 119.7

**N#CC[C@@H](CC=O)Cc1ccc([N+](=O)[O-])cc1**

bond: length (Å)
- N1#C2: 1.157
- C2-C3: 1.463
- C3-C4: 1.537
- C4-C5: 1.522
- C5-C6: 1.504
- C6=O7: 1.208
- C4-C8: 1.534
- C8-C9: 1.504
- C9:C10: 1.395
- C10:C11: 1.390
- C11:C12: 1.385
- C12-N13: 1.468
- N13=O14: 1.222
- N13-O15: 1.222
- C12:C16: 1.387
- C16:C17: 1.387
- C17:C9: 1.397

angle: value (degrees)
- N1-C2-C3: 176.9
- C2-C3-C4: 111.3
- C3-C4-C5: 111.4
- C3-C4-C8: 111.8
- C5-C4-C8: 110.0
- C4-C5-C6: 114.4
- C5-C6-O7: 124.2
- C4-C8-C9: 112.9
- C8-C9-C10: 120.8
- C8-C9-C17: 120.1
- C10-C9-C17: 119.0
- C9-C10-C11: 120.9
- C10-C11-C12: 118.5
- C11-C12-N13: 118.9